Computed bond dissociation enthalpies (isolated molecules, 298.15 K, ±0.5 kcal/mol):

**CCc1nc(N)c[nH]1**

bond: radicals formed | bond dissociation enthalpy (kcal/mol)
C-C: [CH3] + [CH2]c1nc(N)c[nH]1 | 75.3
N-H: CCC1=NC(N)=C[N]1 + [H] | 80.4
C-H: C[CH]c1nc(N)c[nH]1 + [H] | 84.9
N-H: CCc1nc([NH])c[nH]1 + [H] | 85.7
C-H: [CH2]Cc1nc(N)c[nH]1 + [H] | 101.3
C-N: CCc1n[c]c[nH]1 + [NH2] | 108.1
C-C: [CH2]C + Nc1c[nH][c]n1 | 108.9
C-H: CCc1nc(N)[c][nH]1 + [H] | 111.2

**CCc1nc(NC(C)=O)c[nH]1**

C-C: [CH3] + [CH2]c1nc(NC(C)=O)c[nH]1 | 76.4
C-N: CCc1nc([NH])c[nH]1 + C[C]=O | 82.3
C-H: C[CH]c1nc(NC(C)=O)c[nH]1 + [H] | 85.8
N-H: CCC1=NC(NC(C)=O)=C[N]1 + [H] | 86.8
C-C: CCc1nc(N[C]=O)c[nH]1 + [CH3] | 89.1
N-H: CCc1nc([N]C(C)=O)c[nH]1 + [H] | 95.4
C-H: [CH2]C(=O)Nc1c[nH]c(CC)n1 + [H] | 97.6
C-H: [CH2]Cc1nc(NC(C)=O)c[nH]1 + [H] | 101.2
C-C: [CH2]C + CC(=O)Nc1c[nH][c]n1 | 109.4
C-N: CCc1n[c]c[nH]1 + CC([NH])=O | 118.2
C-H: CCc1nc(NC(C)=O)[c][nH]1 + [H] | 119.4

**CCc1nc(O)c[nH]1**

C-C: [CH3] + [CH2]c1nc(O)c[nH]1 | 75.4
O-H: CCc1nc([O])c[nH]1 + [H] | 81.6
N-H: CCC1=NC(O)=C[N]1 + [H] | 84.5
C-H: C[CH]c1nc(O)c[nH]1 + [H] | 85.0
C-H: [CH2]Cc1nc(O)c[nH]1 + [H] | 101.3
C-C: [CH2]C + Oc1c[nH][c]n1 | 109.4
C-O: CCc1n[c]c[nH]1 + [OH] | 117.1
C-H: CCc1nc(O)[c][nH]1 + [H] | 117.3

**CCc1nc(OC)c[nH]1**

C-O: CCc1nc([O])c[nH]1 + [CH3] | 57.9
C-C: [CH3] + [CH2]c1nc(OC)c[nH]1 | 74.6
N-H: CCC1=NC(OC)=C[N]1 + [H] | 82.2
C-H: C[CH]c1nc(OC)c[nH]1 + [H] | 84.3
C-H: [CH2]Oc1c[nH]c(CC)n1 + [H] | 97.4
C-H: [CH2]Cc1nc(OC)c[nH]1 + [H] | 101.1
C-O: CCc1n[c]c[nH]1 + C[O] | 106.2
C-C: [CH2]C + COc1c[nH][c]n1 | 108.9
C-H: CCc1nc(OC)[c][nH]1 + [H] | 116.6

**CCc1nc([N+](=O)[O-])c[nH]1**

C-N: CCc1n[c]c[nH]1 + O=[N+][O-] | 76.6
C-C: [CH3] + [CH2]c1nc([N+](=O)[O-])c[nH]1 | 78.8
C-H: C[CH]c1nc([N+](=O)[O-])c[nH]1 + [H] | 87.2
N-H: CCC1=NC([N+](=O)[O-])=C[N]1 + [H] | 97.4
C-H: [CH2]Cc1nc([N+](=O)[O-])c[nH]1 + [H] | 101.3
C-C: [CH2]C + O=[N+]([O-])c1c[nH][c]n1 | 110.7
C-H: CCc1nc([N+](=O)[O-])[c][nH]1 + [H] | 122.3

**CN(C)c1c[nH]c(Br)n1**

C-N: [CH3] + C[N]c1c[nH]c(Br)n1 | 68.1
N-H: CN(C)C1=C[N]C(Br)=N1 + [H] | 77.3
C-Br: CN(C)c1c[nH][c]n1 + [Br] | 84.1
C-H: [CH2]N(C)c1c[nH]c(Br)n1 + [H] | 91.9
C-N: C[N]C + Brc1n[c]c[nH]1 | 102.2
C-H: CN(C)c1[c][nH]c(Br)n1 + [H] | 107.8

**CN(C)c1c[nH]c(C(=O)O)n1**

C-N: [CH3] + C[N]c1c[nH]c(C(=O)O)n1 | 69.8
N-H: CN(C)C1=C[N]C(C(=O)O)=N1 + [H] | 84.8
C-H: [CH2]N(C)c1c[nH]c(C(=O)O)n1 + [H] | 92.2
C-N: C[N]C + O=C(O)c1n[c]c[nH]1 | 102.7
O-H: CN(C)c1c[nH]c(C([O])=O)n1 + [H] | 105.0
C-H: CN(C)c1[c][nH]c(C(=O)O)n1 + [H] | 111.3
C-O: CN(C)c1c[nH]c([C]=O)n1 + [OH] | 112.0
C-C: CN(C)c1c[nH][c]n1 + O=[C]O | 113.6